Calculated electron affinities of radicals (gas phase, 298.15 K, ±1.9 kJ/mol)

radical,anion,electron affinity (kJ/mol)
C#CC[N]CC(C)C,C#CC[N-]CC(C)C,109
[C]#CCNCC(C)C,[C-]#CCNCC(C)C,293